Conformers, calculated (isolated molecules, atoms numbered as in the SMILES, hydrogens last, ±0.1 kcal/mol):

N=C(Cc1cccs1)C(=O)O

conformer: shape | ΔE (kcal/mol)
- 1: N1-C2-C3-C4 -2°; C2-C3-C4-C5 90°; N1-C2-C9-O10 -179°; C2-C9-O11-H18 0°; hydrogen bond O11-H···N1 1.99 Å | 0.00
- 2: N1-C2-C3-C4 -97°; C2-C3-C4-C5 -82°; N1-C2-C9-O10 -176°; C2-C9-O11-H18 -1°; hydrogen bond O11-H···N1 1.98 Å | 1.70
- 3: N1-C2-C3-C4 95°; C2-C3-C4-C5 -107°; N1-C2-C9-O10 177°; C2-C9-O11-H18 0°; hydrogen bond O11-H···N1 1.99 Å | 2.32
- 4: N1-C2-C3-C4 106°; C2-C3-C4-C5 109°; N1-C2-C9-O10 -8°; C2-C9-O11-H18 -179° | 3.52

N=C(Cc1cccs1)C(N)=O

- 1: N1-C2-C3-C4 -3°; C2-C3-C4-C5 93°; N1-C2-C9-N10 2°; C2-C9-N10-H18 0° | 0.00
- 2: N1-C2-C3-C4 99°; C2-C3-C4-C5 82°; N1-C2-C9-N10 -7°; C2-C9-N10-H18 3° | 1.45

N=C(Cc1cccs1)[C@@H]1CO1

- 1: N1-C2-C3-C4 -118°; C2-C3-C4-C5 74°; N1-C2-C9-C10 68°; hydrogen bond N1-H···O11 2.27 Å | 0.00
- 2: N1-C2-C3-C4 118°; C2-C3-C4-C5 120°; N1-C2-C9-C10 66°; hydrogen bond N1-H···O11 2.26 Å | 0.17
- 3: N1-C2-C3-C4 102°; C2-C3-C4-C5 133°; N1-C2-C9-C10 -140° | 1.15

N=C(Cc1cccs1)c1ccc(N)cc1

- 1: N1-C2-C3-C4 -3°; C2-C3-C4-C5 93°; N1-C2-C9-C10 -175°; C11-C12-N13-H24 -25° | 0.00
- 2: N1-C2-C3-C4 104°; C2-C3-C4-C5 -29°; N1-C2-C9-C10 5°; C11-C12-N13-H24 -157° | 0.71
- 3: N1-C2-C3-C4 108°; C2-C3-C4-C5 137°; N1-C2-C9-C10 180°; C11-C12-N13-H24 26° | 1.04
- 4: N1-C2-C3-C4 121°; C2-C3-C4-C5 123°; N1-C2-C9-C10 -29°; C11-C12-N13-H24 -26° | 1.38
- 5: N1-C2-C3-C4 -113°; C2-C3-C4-C5 62°; N1-C2-C9-C10 30°; C11-C12-N13-H24 157° | 1.61

N=C(Cc1cccs1)c1ccco1

- 1: N1-C2-C3-C4 -107°; C2-C3-C4-C5 46°; N1-C2-C9-C10 179° | 0.00
- 2: N1-C2-C3-C4 110°; C2-C3-C4-C5 131°; N1-C2-C9-C10 -179° | 0.01
- 3: N1-C2-C3-C4 94°; C2-C3-C4-C5 -89°; N1-C2-C9-C10 173° | 0.87

N=C(Cl)CF

- 1: N1-C2-C4-F5 -1° | 0.00
- 2: N1-C2-C4-F5 -133° | 0.46